**Bond dissociation enthalpy by substituent (computed, gas phase, 298.15 K, ±2 kJ/mol)**

substituent: molecule; product; bond dissociation enthalpy (kJ/mol)
- hydroxymethyl: C#CCNC(=O)OCCO; C#CCNC(=O)O[CH]CO + [H]; 418.2
- cyclopropyl: C#CCNC(=O)OCC1CC1; C#CCNC(=O)O[CH]C1CC1 + [H]; 405.0
- carboxy: C#CCNC(=O)OCC(=O)O; C#CCNC(=O)O[CH]C(=O)O + [H]; 385.6
- ethynyl: C#CCNC(=O)OCC#C; C#C[CH]OC(=O)NCC#C + [H]; 364.0
- chloro: C#CCNC(=O)OCCl; C#CCNC(=O)O[CH]Cl + [H]; 413.0